## Conformers (calculated, isolated molecules, atoms numbered as in the SMILES, hydrogens last, machine-learned potential, ±0.4 kJ/mol)

### CNc1[nH]c(N)nc1/C=N/O

conformer: shape | ΔE (kJ/mol)
1: C1-N2-C3-N4 41°; N4-C5-N6-H17 65°; N7-C8-C9-N10 176°; C9-N10-O11-H20 177°; hydrogen bond N2-H···N10 2.22 Å | 0.00
2: C1-N2-C3-N4 -45°; N4-C5-N6-H17 61°; N7-C8-C9-N10 -176°; C9-N10-O11-H20 -176°; hydrogen bond N2-H···N10 2.23 Å | 0.79
3: C1-N2-C3-N4 91°; N4-C5-N6-H17 178°; N7-C8-C9-N10 1°; C9-N10-O11-H20 180° | 20.38
4: C1-N2-C3-N4 -160°; N4-C5-N6-H17 56°; N7-C8-C9-N10 -3°; C9-N10-O11-H20 179° | 27.30

### CNc1[nH]c(N)nc1/C=N\O

1: C1-N2-C3-N4 -35°; N4-C5-N6-H17 175°; N7-C8-C9-N10 164°; C9-N10-O11-H20 -178°; hydrogen bond N2-H···O11 1.91 Å | 0.00
2: C1-N2-C3-N4 95°; N4-C5-N6-H17 -177°; N7-C8-C9-N10 1°; C9-N10-O11-H20 -1°; hydrogen bond O11-H···N7 1.82 Å | 6.41
3: C1-N2-C3-N4 -92°; N4-C5-N6-H17 -52°; N7-C8-C9-N10 -1°; C9-N10-O11-H20 1°; hydrogen bond O11-H···N7 1.82 Å | 6.43
4: C1-N2-C3-N4 -160°; N4-C5-N6-H17 -177°; N7-C8-C9-N10 0°; C9-N10-O11-H20 -1°; hydrogen bond O11-H···N7 1.79 Å | 12.26
5: C1-N2-C3-N4 32°; N4-C5-N6-H17 61°; N7-C8-C9-N10 -150°; C9-N10-O11-H20 28°; hydrogen bond N2-H···O11 2.07 Å | 21.66

### CNc1[nH]c([P@@](C)[C@H](C(=O)O)C(C)C)nc1F

1: C1-N2-C3-N4 107°; N4-C5-P6-C7 99°; C5-P6-C8-C9 -85°; P6-C8-C9-O10 -98°; C8-C9-O11-H27 -9°; hydrogen bond O11-H···N15 1.81 Å | 0.00
2: C1-N2-C3-N4 -110°; N4-C5-P6-C7 103°; C5-P6-C8-C9 -84°; P6-C8-C9-O10 -104°; C8-C9-O11-H27 -7°; hydrogen bond O11-H···N15 1.79 Å | 0.04
3: C1-N2-C3-N4 99°; N4-C5-P6-C7 175°; C5-P6-C8-C9 84°; P6-C8-C9-O10 -32°; C8-C9-O11-H27 178° | 5.18
4: C1-N2-C3-N4 111°; N4-C5-P6-C7 -172°; C5-P6-C8-C9 94°; P6-C8-C9-O10 -72°; C8-C9-O11-H27 -177°; hydrogen bond N4-H···O10 2.16 Å | 5.46
5: C1-N2-C3-N4 -110°; N4-C5-P6-C7 123°; C5-P6-C8-C9 -150°; P6-C8-C9-O10 -68°; C8-C9-O11-H27 -179° | 7.00

### CNc1[nH]c2cc(C)cc(C(C)=O)c2c1Br

1: C1-N2-C3-N4 -35°; C9-C10-C11-C12 -123° | 0.00
2: C1-N2-C3-N4 -125°; C9-C10-C11-C12 119° | 12.98

### CNc1[nH]cc(Br)c1CCO

1: C1-N2-C3-N4 87°; C6-C8-C9-C10 91°; C8-C9-C10-O11 58°; C9-C10-O11-H22 -71° | 0.00
2: C1-N2-C3-N4 90°; C6-C8-C9-C10 97°; C8-C9-C10-O11 68°; C9-C10-O11-H22 -168°; hydrogen bond N2-H···O11 2.20 Å | 1.39
3: C1-N2-C3-N4 12°; C6-C8-C9-C10 -101°; C8-C9-C10-O11 -67°; C9-C10-O11-H22 173°; hydrogen bond N2-H···O11 2.12 Å | 4.44
4: C1-N2-C3-N4 90°; C6-C8-C9-C10 121°; C8-C9-C10-O11 76°; C9-C10-O11-H22 -48° | 9.43
5: C1-N2-C3-N4 -69°; C6-C8-C9-C10 144°; C8-C9-C10-O11 78°; C9-C10-O11-H22 -57° | 10.17

### CNc1[nH]cc(C)c1OC

1: C1-N2-C3-N4 95°; C6-C8-O9-C10 -76° | 0.00
2: C1-N2-C3-N4 100°; C6-C8-O9-C10 73° | 0.41